Computed electron affinities of radicals (gas phase, 298.15 K, ±2 kJ/mol)

{"radical": "[CH2]C(=O)c1ccc(Br)nc1", "anion": "[CH2-]C(=O)c1ccc(Br)nc1", "electron_affinity_kj_per_mol": 241}